Enthalpies of isomers of C13H22N2O4 (computed, isolated molecules, 298.15 K, machine-learned potential, ±1.2 kJ/mol)

| isomer | enthalpy above the lowest of these (kJ/mol) |
| --- | --- |
| CO[C@@]12NCC[C@@]13C[C@](O)(C(C)(C)C[N+](=O)[O-])C[C@H]32 | 0 |
| CO[C@@]12NCC[C@@]13C[C@@](O)(C(C)(C)C[N+](=O)[O-])C[C@H]32 | 11 |